Calculated conformers of C=C[C@H](N/C=C\Oc1ccccc1)[C@H]1CO1 (gas phase, atoms numbered as in the SMILES, hydrogens last, machine-learned potential, ±0.004 eV)

conformer: shape | ΔE (eV)
1: C1-C2-C3-N4 -128°; C2-C3-N4-C5 64°; C3-N4-C5-C6 146°; C5-C6-O7-C8 142°; C6-O7-C8-C9 -19° | 0.000
2: C1-C2-C3-N4 14°; C2-C3-N4-C5 72°; C3-N4-C5-C6 145°; C5-C6-O7-C8 -144°; C6-O7-C8-C9 -162° | 0.033
3: C1-C2-C3-N4 -117°; C2-C3-N4-C5 -63°; C3-N4-C5-C6 144°; C5-C6-O7-C8 -137°; C6-O7-C8-C9 -162° | 0.048
4: C1-C2-C3-N4 10°; C2-C3-N4-C5 176°; C3-N4-C5-C6 -143°; C5-C6-O7-C8 142°; C6-O7-C8-C9 161° | 0.071